**Conformers of Cc1nncn1[C@H](C(N)=O)[C@@H]1CC[C@H]([Si](C)(C)C)SCN1 (computed, gas phase, atoms numbered as in the SMILES, hydrogens last, machine-learned potential, ±0.4 kJ/mol)**

conformer	shape	relative energy (kJ/mol)
1	C5-N6-C7-C8 -118°; N6-C7-C8-N9 37°; C7-C8-N9-H27 -10°; N6-C7-C11-C12 -44°; C13-C14-Si15-C16 -54°; hydrogen bond N21-H···O10 2.08 Å	0.0
2	C5-N6-C7-C8 69°; N6-C7-C8-N9 176°; C7-C8-N9-H27 19°; N6-C7-C11-C12 -35°; C13-C14-Si15-C16 51°; hydrogen bond N9-H···N21 2.03 Å	0.2
3	C5-N6-C7-C8 39°; N6-C7-C8-N9 -81°; C7-C8-N9-H27 -11°; N6-C7-C11-C12 -177°; C13-C14-Si15-C16 66°; hydrogen bond N9-H···N21 2.05 Å	0.4